Bond dissociation enthalpies (computed, gas phase, 298.15 K, some bonds left out, ±2 kJ/mol):

CC(=O)c1ccc(S)o1:

bond: radicals formed | bond dissociation enthalpy (kJ/mol)
S-H: CC(=O)c1ccc([S])o1 + [H] | 305.5
C-S: CC(=O)c1cc[c]o1 + [SH] | 394.7
C-H: [CH2]C(=O)c1ccc(S)o1 + [H] | 402.0
C-C: C[C]=O + Sc1cc[c]o1 | 443.8
C-H: CC(=O)c1[c]cc(S)o1 + [H] | 506.1
C-H: CC(=O)c1c[c]c(S)o1 + [H] | 509.2

CC(C)(C)c1ccc(C(C)(C)C)o1:

C-C: [CH3] + C[C](C)c1ccc(C(C)(C)C)o1 | 306.1
C-H: [CH2]C(C)(C)c1ccc(C(C)(C)C)o1 + [H] | 429.8
C-C: C[C](C)C + CC(C)(C)c1cc[c]o1 | 458.1
C-H: CC(C)(C)c1[c]cc(C(C)(C)C)o1 + [H] | 499.3

CC(C)(C)c1ccc(C(F)(F)F)o1:

C-C: [CH3] + C[C](C)c1ccc(C(F)(F)F)o1 | 307.8
C-H: [CH2]C(C)(C)c1ccc(C(F)(F)F)o1 + [H] | 431.5
C-C: C[C](C)C + FC(F)(F)c1cc[c]o1 | 465.2
C-C: CC(C)(C)c1cc[c]o1 + F[C](F)F | 485.8
C-F: CC(C)(C)c1ccc([C](F)F)o1 + [F] | 497.3
C-H: CC(C)(C)c1[c]cc(C(F)(F)F)o1 + [H] | 503.1
C-H: CC(C)(C)c1c[c]c(C(F)(F)F)o1 + [H] | 505.6

CC(C)(C)c1ccc(C(N)=O)o1:

C-C: [CH3] + C[C](C)c1ccc(C(N)=O)o1 | 302.6
C-N: CC(C)(C)c1ccc([C]=O)o1 + [NH2] | 417.2
C-H: [CH2]C(C)(C)c1ccc(C(N)=O)o1 + [H] | 431.2
C-C: C[C](C)C + NC(=O)c1cc[c]o1 | 460.1
C-C: CC(C)(C)c1cc[c]o1 + N[C]=O | 461.1
N-H: CC(C)(C)c1ccc(C([NH])=O)o1 + [H] | 470.1
C-H: CC(C)(C)c1[c]cc(C(N)=O)o1 + [H] | 501.2
C-H: CC(C)(C)c1c[c]c(C(N)=O)o1 + [H] | 506.4